Reaction thermochemistry (calculated, isolated molecules, 298.15 K, from a machine-learned potential, ±3 kJ/mol)

reaction	type	ΔH (kJ/mol)
CN(C)CNCCl + ClCl (chlorine) ⇌ CN(CCl)CNCCl + Cl (hydrogen chloride)	chlorination of a saturated carbon	-140.3
CN(C)CNCCl + O (water) ⇌ CN(C)CNCO + Cl (hydrogen chloride)	exchange of chlorine for hydroxyl	13.0
CN(C)CNCCl + ClCl (chlorine) ⇌ CN(C)CNC(Cl)Cl + Cl (hydrogen chloride)	chlorination of a saturated carbon	-112.0
CS(=O)(=O)c1ccnc(Cc2ccccc2)n1 + ClCl (chlorine) ⇌ CS(=O)(=O)c1ccnc(Cc2ccc(Cl)cc2)n1 + Cl (hydrogen chloride)	chlorination of the aromatic ring	-122.6
CS(=O)(=O)c1ccnc(Cc2ccccc2)n1 + ClCl (chlorine) ⇌ O=S(=O)(CCl)c1ccnc(Cc2ccccc2)n1 + Cl (hydrogen chloride)	chlorination of a saturated carbon	-96.3
CS(=O)(=O)c1ccnc(Cc2ccccc2)n1 + ClCl (chlorine) ⇌ CS(=O)(=O)c1cc(Cl)nc(Cc2ccccc2)n1 + Cl (hydrogen chloride)	chlorination of the aromatic ring	-126.0
CS(=O)(=O)c1ccnc(Cc2ccccc2)n1 + ClCl (chlorine) ⇌ CS(=O)(=O)c1ccnc(C(Cl)c2ccccc2)n1 + Cl (hydrogen chloride)	chlorination of a saturated carbon	-110.0
C=COC(=O)CC#CC + [H][H] (hydrogen) ⇌ C=COC(=O)CC=CC	hydrogenation of the C#C bond to C=C	-169.4
C=COC(=O)CC#CC + C=CC=C (1,3-butadiene) ⇌ CC#CCC(=O)OC1CC=CCC1	Diels-Alder reaction with 1,3-butadiene	-175.5
C=COC(=O)CC#CC + O (water) ⇌ C=CO (vinyl alcohol) + CC#CCC(=O)O	hydrolysis of the C(=O)-O bond	0.2
C=COC(=O)CC#CC + C (methane) ⇌ C#CCC(=O)OC=C + CC (ethane)	exchange of groups with methane	30.7